Tautomeric equilibria (computed, isolated molecules, 298.15 K, ±0.7 kcal/mol)

| tautomer A | tautomer B | ΔH (A to B) (kcal/mol) | ΔG (A to B) (kcal/mol) | B at equilibrium (%) |
| --- | --- | --- | --- | --- |
| COc1ccc2cccc(C(C)=O)c2c1 | C=C(O)c1cccc2ccc(OC)cc12 | 11.8 | 11.7 | <1 |